Bond lengths and angles (calculated, isolated molecules, atoms numbered as in the SMILES, hydrogens last)

O=C(OCBr)c1ncoc1CNCCO

bond: length (Å)
- O1=C2: 1.208
- C2-O3: 1.348
- O3-C4: 1.402
- C4-Br5: 1.940
- C2-C6: 1.462
- C6:N7: 1.391
- N7:C8: 1.285
- C8:O9: 1.359
- O9:C10: 1.361
- C10-C11: 1.495
- C11-N12: 1.457
- N12-C13: 1.460
- C13-C14: 1.518
- C14-O15: 1.411
- C10:C6: 1.361
- C4-H16: 1.080
- C4-H17: 1.083
- C8-H18: 1.075
- C11-H19: 1.089
- C11-H20: 1.089
- N12-H21: 1.011
- C13-H22: 1.098
- C13-H23: 1.089
- C14-H24: 1.096
- C14-H25: 1.089
- O15-H26: 0.965

angle: value (degrees)
- O1-C2-O3: 123.9
- O1-C2-C6: 123.8
- O3-C2-C6: 112.3
- C2-O3-C4: 115.3
- O3-C4-Br5: 111.3
- C2-C6-N7: 125.2
- C2-C6-C10: 124.9
- N7-C6-C10: 109.9
- C6-N7-C8: 103.5
- N7-C8-O9: 114.9
- C8-O9-C10: 104.8
- O9-C10-C11: 118.8
- O9-C10-C6: 106.8
- C11-C10-C6: 134.4

C#C[C@]1(NC(=O)C/N=C\c2ccccc2)CCOC1

bond: length (Å)
- C1#C2: 1.205
- C2-C3: 1.464
- C3-N4: 1.457
- N4-C5: 1.346
- C5=O6: 1.222
- C5-C7: 1.522
- C7-N8: 1.448
- N8=C9: 1.275
- C9-C10: 1.478
- C10:C11: 1.398
- C11:C12: 1.390
- C12:C13: 1.391
- C13:C14: 1.391
- C14:C15: 1.388
- C3-C16: 1.557
- C16-C17: 1.527
- C17-O18: 1.425
- O18-C19: 1.407
- C19-C3: 1.555
- C15:C10: 1.398
- C1-H20: 1.062
- N4-H21: 1.009
- C7-H22: 1.092
- C7-H23: 1.092
- C9-H24: 1.089
- C11-H25: 1.079
- C12-H26: 1.081
- C13-H27: 1.081
- C14-H28: 1.081
- C15-H29: 1.082
- C16-H30: 1.087
- C16-H31: 1.086
- C17-H32: 1.092
- C17-H33: 1.086
- C19-H34: 1.093
- C19-H35: 1.086

angle: value (degrees)
- C1-C2-C3: 179.5
- C2-C3-N4: 107.0
- C2-C3-C16: 110.8
- C2-C3-C19: 110.6
- N4-C3-C16: 114.3
- N4-C3-C19: 112.0
- C16-C3-C19: 102.2
- C3-N4-C5: 123.8
- N4-C5-O6: 124.6
- N4-C5-C7: 115.1
- O6-C5-C7: 120.3
- C5-C7-N8: 112.1
- C7-N8-C9: 121.5
- N8-C9-C10: 130.6

N#C[C@](N)(CN)Cc1ccc(N)cc1

bond: length (Å)
- N1#C2: 1.158
- C2-C3: 1.486
- C3-N4: 1.455
- C3-C5: 1.534
- C5-N6: 1.454
- C3-C7: 1.538
- C7-C8: 1.503
- C8:C9: 1.395
- C9:C10: 1.389
- C10:C11: 1.395
- C11-N12: 1.397
- C11:C13: 1.396
- C13:C14: 1.387
- C14:C8: 1.396
- N4-H15: 1.012
- N4-H16: 1.013
- C5-H17: 1.089
- C5-H18: 1.097
- N6-H19: 1.012
- N6-H20: 1.010
- C7-H21: 1.091
- C7-H22: 1.088
- C9-H23: 1.083
- C10-H24: 1.082
- N12-H25: 1.006
- N12-H26: 1.006
- C13-H27: 1.082
- C14-H28: 1.082

angle: value (degrees)
- N1-C2-C3: 177.2
- C2-C3-N4: 112.1
- C2-C3-C5: 107.3
- C2-C3-C7: 109.5
- N4-C3-C5: 107.9
- N4-C3-C7: 109.4
- C5-C3-C7: 110.6
- C3-C5-N6: 111.2
- C3-C7-C8: 113.7
- C7-C8-C9: 121.0
- C7-C8-C14: 121.2
- C9-C8-C14: 117.8
- C8-C9-C10: 121.4
- C9-C10-C11: 120.4

COc1cc(OC[C@H]2CCN[C@H]2[N+](=O)[O-])ncn1

bond: length (Å)
- C1-O2: 1.429
- O2-C3: 1.337
- C3:C4: 1.388
- C4:C5: 1.385
- C5-O6: 1.340
- O6-C7: 1.430
- C7-C8: 1.507
- C8-C9: 1.532
- C9-C10: 1.536
- C10-N11: 1.472
- N11-C12: 1.408
- C12-N13: 1.548
- N13=O14: 1.222
- N13-O15: 1.220
- C5:N16: 1.332
- N16:C17: 1.329
- C17:N18: 1.329
- N18:C3: 1.333
- C12-C8: 1.530
- C1-H19: 1.084
- C1-H20: 1.087
- C1-H21: 1.087
- C4-H22: 1.077
- C7-H23: 1.090
- C7-H24: 1.090
- C8-H25: 1.091
- C9-H26: 1.087
- C9-H27: 1.090
- C10-H28: 1.089
- C10-H29: 1.089
- N11-H30: 1.007
- C12-H31: 1.085
- C17-H32: 1.082

angle: value (degrees)
- C1-O2-C3: 116.6
- O2-C3-C4: 117.5
- O2-C3-N18: 119.4
- C4-C3-N18: 123.1
- C3-C4-C5: 115.4
- C4-C5-O6: 117.6
- C4-C5-N16: 123.3
- O6-C5-N16: 119.1
- C5-O6-C7: 116.8
- O6-C7-C8: 106.6
- C7-C8-C9: 113.6
- C7-C8-C12: 116.5
- C9-C8-C12: 102.3
- C8-C9-C10: 104.5

CN(C)[C@H]1COC[C@@H]2[C@@H]1[C@H]1CCS[C@@]12/C=N/O

bond: length (Å)
- C1-N2: 1.454
- N2-C3: 1.455
- N2-C4: 1.457
- C4-C5: 1.577
- C5-O6: 1.433
- O6-C7: 1.442
- C7-C8: 1.506
- C8-C9: 1.545
- C9-C10: 1.570
- C10-C11: 1.514
- C11-C12: 1.567
- C12-S13: 1.874
- S13-C14: 1.814
- C14-C15: 1.502
- C15=N16: 1.272
- N16-O17: 1.408
- C9-C4: 1.508
- C14-C10: 1.522
- C14-C8: 1.587
- C1-H18: 1.088
- C1-H19: 1.102
- C1-H20: 1.088
- C3-H21: 1.088
- C3-H22: 1.102
- C3-H23: 1.089
- C4-H24: 1.104
- C5-H25: 1.086
- C5-H26: 1.094
- C7-H27: 1.092
- C7-H28: 1.090
- C8-H29: 1.091
- C9-H30: 1.089
- C10-H31: 1.093
- C11-H32: 1.084
- C11-H33: 1.089
- C12-H34: 1.087
- C12-H35: 1.086
- C15-H36: 1.089
- O17-H37: 0.959

angle: value (degrees)
- C1-N2-C3: 109.0
- C1-N2-C4: 110.4
- C3-N2-C4: 110.8
- N2-C4-C5: 111.6
- N2-C4-C9: 113.8
- C5-C4-C9: 101.6
- C4-C5-O6: 115.3
- C5-O6-C7: 117.1
- O6-C7-C8: 104.6
- C7-C8-C9: 106.9
- C7-C8-C14: 139.2
- C9-C8-C14: 90.4
- C8-C9-C10: 87.9
- C8-C9-C4: 105.2

O=C(Cc1cccnc1B(O)O)c1ccccn1

bond: length (Å)
- O1=C2: 1.211
- C2-C3: 1.515
- C3-C4: 1.499
- C4:C5: 1.391
- C5:C6: 1.386
- C6:C7: 1.388
- C7:N8: 1.331
- N8:C9: 1.351
- C9-B10: 1.579
- B10-O11: 1.363
- B10-O12: 1.354
- C2-C13: 1.502
- C13:C14: 1.393
- C14:C15: 1.386
- C15:C16: 1.389
- C16:C17: 1.390
- C17:N18: 1.334
- C9:C4: 1.402
- N18:C13: 1.336
- C3-H19: 1.092
- C3-H20: 1.088
- C5-H21: 1.083
- C6-H22: 1.080
- C7-H23: 1.082
- O11-H24: 0.960
- O12-H25: 0.968
- C14-H26: 1.079
- C15-H27: 1.081
- C16-H28: 1.080
- C17-H29: 1.082

angle: value (degrees)
- O1-C2-C3: 123.1
- O1-C2-C13: 120.3
- C3-C2-C13: 116.6
- C2-C3-C4: 112.7
- C3-C4-C5: 120.3
- C3-C4-C9: 121.7
- C5-C4-C9: 118.0
- C4-C5-C6: 119.8
- C5-C6-C7: 118.4
- C6-C7-N8: 122.8
- C7-N8-C9: 119.0
- N8-C9-B10: 111.6
- N8-C9-C4: 121.9
- B10-C9-C4: 126.4